Enthalpies of homolysis, calculated (gas phase, 298.15 K, some bonds left out, ±2 kJ/mol)

CS(=O)(=O)C(N)C(=O)OCN

bond  radicals formed                    enthalpy of homolysis (kJ/mol)
N-H   CS(=O)(=O)C(N)C(=O)OC[NH] + [H]    442.3
C-H   [CH2]S(=O)(=O)C(N)C(=O)OCN + [H]   438.1
N-H   CS(=O)(=O)C([NH])C(=O)OCN + [H]    435.0
C-O   CS(=O)(=O)C(N)[C]=O + NC[O]        432.4
C-H   CS(=O)(=O)C(N)C(=O)O[CH]N + [H]    414.3
C-N   [CH2]OC(=O)C(N)S(C)(=O)=O + [NH2]  391.8
C-O   CS(=O)(=O)C(N)C([O])=O + [CH2]N    387.2
C-N   CS(=O)(=O)[CH]C(=O)OCN + [NH2]     372.5
C-H   CS(=O)(=O)[C](N)C(=O)OCN + [H]     343.5
C-C   CS(=O)(=O)[CH]N + NCO[C]=O         342.3
C-S   C[S](=O)=O + N[CH]C(=O)OCN         216.8

CSCN=CCC(=O)O

bond  radicals formed          enthalpy of homolysis (kJ/mol)
O-H   CSCN=CCC([O])=O + [H]    465.2
C-O   CSCN=CC[C]=O + [OH]      461.0
C-H   CSCN=[C]CC(=O)O + [H]    414.4
C-H   [CH2]SCN=CCC(=O)O + [H]  398.0
C-C   [CH]=NCSC + [CH2]C(=O)O  364.1
C-H   CSCN=C[CH]C(=O)O + [H]   359.3
C-H   CS[CH]N=CCC(=O)O + [H]   340.0
C-C   [CH2]C=NCSC + O=[C]O     339.3
C-S   [CH3] + O=C(O)CC=NC[S]   314.1
C-N   [CH2]SC + [N]=CCC(=O)O   288.7
C-S   C[S] + [CH2]N=CCC(=O)O   259.7

[SiH3]C1C=CC=CC=C1

bond  radicals formed             enthalpy of homolysis (kJ/mol)
C-H   [SiH3]C1C=C[C]=CC=C1 + [H]  452.1
C-H   [SiH3]C1[C]=CC=CC=C1 + [H]  448.9
C-H   [SiH3]C1C=[C]C=CC=C1 + [H]  446.4
Si-H  [SiH2]C1C=CC=CC=C1 + [H]    386.4
C-Si  [SiH3] + [CH]1C=CC=CC=C1    244.3

CC(=O)NC1COC(C(F)(F)F)C1

bond  radicals formed                     enthalpy of homolysis (kJ/mol)
C-F   CC(=O)NC1COC([C](F)F)C1 + [F]       532.5
N-H   CC(=O)[N]C1COC(C(F)(F)F)C1 + [H]    452.2
C-H   CC(=O)NC1[CH]C(C(F)(F)F)OC1 + [H]   420.5
C-H   [CH2]C(=O)NC1COC(C(F)(F)F)C1 + [H]  411.9
C-N   C[C]=O + [NH]C1COC(C(F)(F)F)C1      406.0
C-H   CC(=O)NC1[CH]OC(C(F)(F)F)C1 + [H]   400.0
C-N   CC([NH])=O + FC(F)(F)C1C[CH]CO1     398.5
C-H   CC(=O)N[C]1COC(C(F)(F)F)C1 + [H]    398.5
C-C   CC(=O)NC1C[CH]OC1 + F[C](F)F        396.8
C-H   CC(=O)NC1CO[C](C(F)(F)F)C1 + [H]    394.9
C-C   [CH3] + O=[C]NC1COC(C(F)(F)F)C1     372.3

Fc1ccon1

bond  radicals formed   enthalpy of homolysis (kJ/mol)
C-F   [F] + [c]1ccon1   532.8
C-H   Fc1[c]con1 + [H]  514.6
C-H   Fc1c[c]on1 + [H]  497.6